## Enthalpies of isomers (computed, isolated molecules, 298.15 K)

### C11H14O (±0.5 kcal/mol)

isomer: relative enthalpy (kcal/mol)
O[C@H]1CCCc2ccccc2C1: 0.0
CC(=O)c1ccccc1C(C)C: 2.9
c1ccc(C[C@H]2CCCO2)cc1: 11.4
CC(C)(C)C#CCc1ccco1: 53.8
C#CCC1=CCC[C@H]1CC(C)=O: 53.8

### C19H31N3O (±0.3 kcal/mol)

c1ncc(OC[C@H]2CCC[C@H]3CC[C@H]4NCCC[C@@H]4[C@@H]3CC2)[nH]1: 0.0
c1ncc(OC[C@H]2CCC[C@@H]3CC[C@H]4NCCC[C@H]4[C@@H]3CC2)[nH]1: 1.7
c1ncc(OC[C@H]2CCC[C@@H]3CC[C@H]4NCCC[C@@H]4[C@H]3CC2)[nH]1: 2.2
c1ncc(OC[C@H]2CCC[C@H]3CC[C@H]4NCCC[C@H]4[C@@H]3CC2)[nH]1: 4.1

### C7H10S (±0.18 kcal/mol)

C#C[C@H]1CC[C@@H]1SC: 0.0
C#C[C@H]1CC[C@H]1SC: 2.0

### C9H6S (±0.5 kcal/mol)

C#Cc1ccc(C#CC)s1: 0.0
C#CCC#Cc1cccs1: 7.3
C#CCc1ccc(C#C)s1: 7.5

### C9H12O (±0.5 kcal/mol)

CC(C)Oc1ccccc1: 0.0
C=Cc1cocc1C(C)C: 21.8
C=C/C=C(\C=C)C(=O)CC: 32.3
COC[C@@H]1[C@H]2C=CC=C[C@H]21: 44.2
O=C[C@H]1C=C(C2CCC2)C1: 53.6

### C9H13F2NO2S (±0.2 kcal/mol)

CO[C@H]1C[C@H](CO)[C@](N)(C#CC(F)F)S1: 0.0
CO[C@H]1C[C@@H](CO)[C@](N)(C#CC(F)F)S1: 0.5
CO[C@H]1C[C@@H](CO)[C@@](N)(C#CC(F)F)S1: 1.3
CO[C@H]1C[C@H](CO)[C@@](N)(C#CC(F)F)S1: 1.8